Reaction energies (computed, gas phase, 298.15 K, ±0.9 kcal/mol)

reaction: type | reaction enthalpy (kcal/mol) | ΔG (kcal/mol)
O=C(CC(F)(F)F)Nc1cccc(C2CC2)c1 + O ⇌ Nc1cccc(C2CC2)c1 + O=C(O)CC(F)(F)F: hydrolysis of the C(=O)-N bond | 2.6 | 0.6
O=C(CC(F)(F)F)Nc1cccc(C2CC2)c1 + ClCl ⇌ O=C(CC(F)(F)F)Nc1cccc(C2(Cl)CC2)c1 + Cl: chlorination of a saturated carbon | -29.1 | -28.1
O=C(CC(F)(F)F)Nc1cccc(C2CC2)c1 + C ⇌ CCC(F)(F)F + O=CNc1cccc(C2CC2)c1: exchange of groups with methane | 3.0 | 0.4
O=C(CC(F)(F)F)Nc1cccc(C2CC2)c1 + ClCl ⇌ O=C(CC(F)(F)F)Nc1ccc(Cl)c(C2CC2)c1 + Cl: chlorination of the aromatic ring | -29.6 | -28.8
O=C(CC(F)(F)F)Nc1cccc(CO)c1 + ClCl ⇌ O=C(CC(F)(F)F)Nc1cc(Cl)cc(CO)c1 + Cl: chlorination of the aromatic ring | -29.0 | -28.4
O=C(CC(F)(F)F)Nc1cccc(CO)c1 + O[N+](=O)[O-] ⇌ O=C(CC(F)(F)F)Nc1cc(CO)ccc1[N+](=O)[O-] + O: nitration of the aromatic ring with nitric acid | -29.7 | -27.8
O=C(CC(F)(F)F)Nc1cccc(CO)c1 + C ⇌ CCC(F)(F)F + O=CNc1cccc(CO)c1: exchange of groups with methane | 4.3 | 1.6
O=C(CC(F)(F)F)Nc1cccc(CO)c1 + C ⇌ CO + Cc1cccc(NC(=O)CC(F)(F)F)c1: exchange of groups with methane | 4.7 | 2.2
O=C(CC(F)(F)F)Nc1cccc(Cl)c1 + O[N+](=O)[O-] ⇌ O=C(CC(F)(F)F)Nc1cc(Cl)ccc1[N+](=O)[O-] + O: nitration of the aromatic ring with nitric acid | -28.9 | -26.9
O=C(CC(F)(F)F)Nc1cccc(Cl)c1 + ClCl ⇌ O=C(CC(F)(F)F)Nc1cccc(Cl)c1Cl + Cl: chlorination of the aromatic ring | -27.8 | -26.9
O=C(CC(F)(F)F)Nc1cccc(Cl)c1 + C ⇌ CC(=O)Nc1cccc(Cl)c1 + CC(F)(F)F: exchange of groups with methane | -2.1 | -4.8
O=C(CC(F)(F)F)Nc1cccc(Cl)c1 + C ⇌ CCC(=O)Nc1cccc(Cl)c1 + FC(F)F: exchange of groups with methane | 6.0 | 3.4
O=C(CC(F)(F)F)Nc1cccc(O)c1 + C ⇌ CCC(F)(F)F + O=CNc1cccc(O)c1: exchange of groups with methane | 4.2 | 1.6
O=C(CC(F)(F)F)Nc1cccc(O)c1 + O[N+](=O)[O-] ⇌ O=C(CC(F)(F)F)Nc1ccc([N+](=O)[O-])c(O)c1 + O: nitration of the aromatic ring with nitric acid | -33.5 | -31.2
O=C(CC(F)(F)F)Nc1cccc(O)c1 + C ⇌ CCC(=O)Nc1cccc(O)c1 + FC(F)F: exchange of groups with methane | 6.1 | 3.6
O=C(CC(F)(F)F)Nc1cccc(O)c1 + ClCl ⇌ O=C(CC(F)(F)F)Nc1cc(O)cc(Cl)c1 + Cl: chlorination of the aromatic ring | -28.9 | -28.2
O=C(CC(F)(F)F)Nc1cccc(S)c1 + C ⇌ CCC(=O)Nc1cccc(S)c1 + FC(F)F: exchange of groups with methane | 6.1 | 3.5
O=C(CC(F)(F)F)Nc1cccc(S)c1 + O[N+](=O)[O-] ⇌ O=C(CC(F)(F)F)Nc1cc(S)cc([N+](=O)[O-])c1 + O: nitration of the aromatic ring with nitric acid | -29.3 | -27.6
O=C(CC(F)(F)F)Nc1cccc(S)c1 + O ⇌ Nc1cccc(S)c1 + O=C(O)CC(F)(F)F: hydrolysis of the C(=O)-N bond | 3.3 | 0.9
O=C(CC(F)(F)F)Nc1cccc(S)c1 + ClCl ⇌ O=C(Nc1cccc(S)c1)C(Cl)C(F)(F)F + Cl: chlorination of a saturated carbon | -23.0 | -22.3
O=C(CC(F)(F)F)Nc1cccc([N+](=O)[O-])c1 + ClCl ⇌ O=C(CC(F)(F)F)Nc1cc([N+](=O)[O-])ccc1Cl + Cl: chlorination of the aromatic ring | -28.6 | -27.9
O=C(CC(F)(F)F)Nc1cccc([N+](=O)[O-])c1 + O[N+](=O)[O-] ⇌ O=C(CC(F)(F)F)Nc1cc([N+](=O)[O-])cc([N+](=O)[O-])c1 + O: nitration of the aromatic ring with nitric acid | -26.5 | -24.9
O=C(CC(F)(F)F)Nc1cccc([N+](=O)[O-])c1 + C ⇌ CCC(F)(F)F + O=CNc1cccc([N+](=O)[O-])c1: exchange of groups with methane | 4.1 | 1.4
O=C(CC(F)(F)F)Nc1cccc([N+](=O)[O-])c1 + ClCl ⇌ O=C(CC(F)(F)F)Nc1cccc([N+](=O)[O-])c1Cl + Cl: chlorination of the aromatic ring | -22.6 | -21.8
O=C(CC(F)(F)F)Nc1ccccc1 + O[N+](=O)[O-] ⇌ O=C(CC(F)(F)F)Nc1ccccc1[N+](=O)[O-] + O: nitration of the aromatic ring with nitric acid | -29.5 | -27.5
O=C(CC(F)(F)F)Nc1ccccc1 + O[N+](=O)[O-] ⇌ O=C(CC(F)(F)F)Nc1cccc([N+](=O)[O-])c1 + O: nitration of the aromatic ring with nitric acid | -30.0 | -28.4
O=C(CC(F)(F)F)Nc1ccccc1 + ClCl ⇌ O=C(Nc1ccccc1)C(Cl)C(F)(F)F + Cl: chlorination of a saturated carbon | -23.2 | -22.4
O=C(CC(F)(F)F)Nc1ccccc1 + C ⇌ CCC(=O)Nc1ccccc1 + FC(F)F: exchange of groups with methane | 6.3 | 3.8
O=C(CC1CC1)Nc1cccc(Br)c1 + ClCl ⇌ O=C(CC1(Cl)CC1)Nc1cccc(Br)c1 + Cl: chlorination of a saturated carbon | -29.2 | -28.1
O=C(CC1CC1)Nc1cccc(Br)c1 + ClCl ⇌ O=C(CC1CC1)Nc1ccc(Cl)c(Br)c1 + Cl: chlorination of the aromatic ring | -27.0 | -26.3
O=C(CC1CC1)Nc1cccc(Br)c1 + ClCl ⇌ O=C(CC1CC1)Nc1cc(Br)ccc1Cl + Cl: chlorination of the aromatic ring | -30.0 | -29.2
O=C(CC1CC1)Nc1cccc(Br)c1 + C ⇌ CC(=O)Nc1cccc(Br)c1 + CC1CC1: exchange of groups with methane | 3.8 | 0.8
O=C(CC1CC1)Nc1cccc(C2CC2)c1 + ClCl ⇌ O=C(CC1CC1)Nc1ccc(Cl)c(C2CC2)c1 + Cl: chlorination of the aromatic ring | -29.8 | -29.1
O=C(CC1CC1)Nc1cccc(C2CC2)c1 + O[N+](=O)[O-] ⇌ O=C(CC1CC1)Nc1cccc(C2CC2)c1[N+](=O)[O-] + O: nitration of the aromatic ring with nitric acid | -29.1 | -27.0
O=C(CC1CC1)Nc1cccc(C2CC2)c1 + C ⇌ CCC1CC1 + O=CNc1cccc(C2CC2)c1: exchange of groups with methane | 8.1 | 5.7
O=C(CC1CC1)Nc1cccc(C2CC2)c1 + [H][H] ⇌ CCCc1cccc(NC(=O)CC2CC2)c1: opening of the three-membered ring with hydrogen | -36.6 | -29.0
O=C(CC1CC1)Nc1cccc(CO)c1 + ClCl ⇌ O=C(CC1CC1)Nc1cccc(C(O)Cl)c1 + Cl: chlorination of a saturated carbon | -32.9 | -31.8
O=C(CC1CC1)Nc1cccc(CO)c1 + O ⇌ Nc1cccc(CO)c1 + O=C(O)CC1CC1: hydrolysis of the C(=O)-N bond | 2.9 | 0.7
O=C(CC1CC1)Nc1cccc(CO)c1 + [H][H] ⇌ CCCCC(=O)Nc1cccc(CO)c1: opening of the three-membered ring with hydrogen | -35.7 | -27.8
O=C(CC1CC1)Nc1cccc(CO)c1 + C ⇌ CO + Cc1cccc(NC(=O)CC2CC2)c1: exchange of groups with methane | 4.9 | 2.4
O=C(CC1CC1)Nc1cccc(F)c1 + C ⇌ CCC1CC1 + O=CNc1cccc(F)c1: exchange of groups with methane | 9.6 | 7.2
O=C(CC1CC1)Nc1cccc(F)c1 + ClCl ⇌ O=C(CC1CC1)Nc1cc(F)ccc1Cl + Cl: chlorination of the aromatic ring | -29.9 | -29.1
O=C(CC1CC1)Nc1cccc(F)c1 + O ⇌ Nc1cccc(F)c1 + O=C(O)CC1CC1: hydrolysis of the C(=O)-N bond | 2.6 | 0.5
O=C(CC1CC1)Nc1cccc(F)c1 + C ⇌ CC(=O)Nc1cccc(F)c1 + CC1CC1: exchange of groups with methane | 3.7 | 0.7
O=C(CCO)Nc1cccc(-c2ccccc2)c1 + O ⇌ Nc1cccc(-c2ccccc2)c1 + O=C(O)CCO: hydrolysis of the C(=O)-N bond | 2.3 | 0.2
O=C(CCO)Nc1cccc(-c2ccccc2)c1 + O[N+](=O)[O-] ⇌ O=C(CCO)Nc1cccc(-c2cccc([N+](=O)[O-])c2)c1 + O: nitration of the aromatic ring with nitric acid | -30.1 | -28.4
O=C(CCO)Nc1cccc(-c2ccccc2)c1 + C ⇌ CCC(=O)Nc1cccc(-c2ccccc2)c1 + CO: exchange of groups with methane | 8.1 | 5.2
O=C(CCO)Nc1cccc(-c2ccccc2)c1 + ClCl ⇌ O=C(Nc1cccc(-c2ccccc2)c1)C(Cl)CO + Cl: chlorination of a saturated carbon | -28.9 | -27.7